Electron affinities of radicals, computed (isolated molecules, 298.15 K, machine-learned potential, ±3 kJ/mol)

radical: anion, electron affinity (kJ/mol)
- [NH]C(=O)C(CO)NC(=O)c1ccccc1: [NH-]C(=O)C(CO)NC(=O)c1ccccc1, 354
- NC(=O)[C](CO)NC(=O)c1ccccc1: NC(=O)[C-](CO)NC(=O)c1ccccc1, 187
- NC(=O)C(CO)[N]C(=O)c1ccccc1: NC(=O)C(CO)[N-]C(=O)c1ccccc1, 352